Tautomeric equilibria (computed, gas phase, 298.15 K, machine-learned potential, ±2 kJ/mol)

| tautomer A | tautomer B | ΔH (A to B) (kJ/mol) | ΔG (A to B) (kJ/mol) |
| --- | --- | --- | --- |
| FC(F)(F)c1ncc(S)cn1 | FC(F)(F)C1=NCC(=S)C=N1 | 111 | 112 |